Computed conformers of CN[C@H]1CC[C@H](S)CS1 (isolated molecules, atoms numbered as in the SMILES, hydrogens last, machine-learned potential, ±0.1 kcal/mol):

conformer,shape,ΔE (kcal/mol)
1,C1-N2-C3-C4 174°; C5-C6-S7-H20 -59°; N2 on C3 equatorial; S7 on C6 equatorial,0.00
2,C1-N2-C3-C4 174°; C5-C6-S7-H20 178°; N2 on C3 equatorial; S7 on C6 equatorial,0.07
3,C1-N2-C3-C4 69°; C5-C6-S7-H20 -81°; N2 on C3 axial; S7 on C6 axial,0.89
4,C1-N2-C3-C4 -60°; C5-C6-S7-H20 -58°; N2 on C3 equatorial; S7 on C6 equatorial,1.27
5,C1-N2-C3-C4 162°; C5-C6-S7-H20 -60°; N2 on C3 equatorial; S7 on C6 equatorial,1.95